## Calculated electron affinities of radicals (gas phase, 298.15 K, ±2 kJ/mol)

radical,anion,electron affinity (kJ/mol)
Nc1ccc2c(c1)[N]C=C2Cl,Nc1ccc2c(Cl)c[n-]c2c1,226